Bond lengths and angles of CCc1c(CO)cnn1CSc1c(Cl)cccc1B(O)O, calculated (isolated molecules, atoms numbered as in the SMILES, hydrogens last)

bond,length (Å)
C1-C2,1.529
C2-C3,1.492
C3:C4,1.383
C4-C5,1.494
C5-O6,1.422
C4:C7,1.410
C7:N8,1.325
N8:N9,1.353
N9-C10,1.431
C10-S11,1.830
S11-C12,1.775
C12:C13,1.401
C13-Cl14,1.731
C13:C15,1.389
C15:C16,1.386
C16:C17,1.388
C17:C18,1.400
C18-B19,1.582
B19-O20,1.376
B19-O21,1.348
N9:C3,1.364
C18:C12,1.411
C1-H22,1.089
C1-H23,1.090
C1-H24,1.089
C2-H25,1.090
C2-H26,1.089
C5-H27,1.094
C5-H28,1.090
O6-H29,0.965
C7-H30,1.078
C10-H31,1.086
C10-H32,1.087
C15-H33,1.080
C16-H34,1.081
C17-H35,1.080
O20-H36,0.961
O21-H37,0.967

angle,value (degrees)
C1-C2-C3,112.0
C2-C3-C4,129.4
C2-C3-N9,124.4
C4-C3-N9,106.0
C3-C4-C5,126.7
C3-C4-C7,104.7
C5-C4-C7,128.5
C4-C5-O6,112.9
C4-C7-N8,112.2
C7-N8-N9,104.4
N8-N9-C10,117.9
N8-N9-C3,112.8
C10-N9-C3,128.0
N9-C10-S11,113.6